Calculated enthalpies of homolysis (isolated molecules, 298.15 K, machine-learned potential, ±1.6 kJ/mol):

FCN1CC1:

| bond | radicals formed | enthalpy of homolysis (kJ/mol) |
| --- | --- | --- |
| C-F | [F] + [CH2]N1CC1 | 472.6 |
| C-H | FCN1[CH]C1 + [H] | 442.0 |
| C-H | F[CH]N1CC1 + [H] | 412.1 |
| C-N | [CH2]F + C1C[N]1 | 357.6 |

FN1CC1:

| bond | radicals formed | enthalpy of homolysis (kJ/mol) |
| --- | --- | --- |
| C-H | FN1[CH]C1 + [H] | 442.0 |
| F-N | [F] + C1C[N]1 | 285.5 |